## Bond lengths and angles of OC[C@H]1Cc2ccccc2O1, computed (isolated molecules, atoms numbered as in the SMILES, hydrogens last)

{"bond": "O1-C2", "length_angstrom": 1.412}
{"bond": "C2-C3", "length_angstrom": 1.511}
{"bond": "C3-C4", "length_angstrom": 1.537}
{"bond": "C4-C5", "length_angstrom": 1.503}
{"bond": "C5:C6", "length_angstrom": 1.384}
{"bond": "C6:C7", "length_angstrom": 1.396}
{"bond": "C7:C8", "length_angstrom": 1.392}
{"bond": "C8:C9", "length_angstrom": 1.395}
{"bond": "C9:C10", "length_angstrom": 1.383}
{"bond": "C10-O11", "length_angstrom": 1.366}
{"bond": "O11-C3", "length_angstrom": 1.452}
{"bond": "C10:C5", "length_angstrom": 1.389}
{"bond": "O1-H12", "length_angstrom": 0.961}
{"bond": "C2-H13", "length_angstrom": 1.093}
{"bond": "C2-H14", "length_angstrom": 1.089}
{"bond": "C3-H15", "length_angstrom": 1.093}
{"bond": "C4-H16", "length_angstrom": 1.091}
{"bond": "C4-H17", "length_angstrom": 1.088}
{"bond": "C6-H18", "length_angstrom": 1.082}
{"bond": "C7-H19", "length_angstrom": 1.080}
{"bond": "C8-H20", "length_angstrom": 1.081}
{"bond": "C9-H21", "length_angstrom": 1.080}

{"angle": "O1-C2-C3", "value_degrees": 111.7}
{"angle": "C2-C3-C4", "value_degrees": 115.2}
{"angle": "C2-C3-O11", "value_degrees": 106.9}
{"angle": "C4-C3-O11", "value_degrees": 106.5}
{"angle": "C3-C4-C5", "value_degrees": 101.7}
{"angle": "C4-C5-C6", "value_degrees": 132.3}
{"angle": "C4-C5-C10", "value_degrees": 108.0}
{"angle": "C6-C5-C10", "value_degrees": 119.7}
{"angle": "C5-C6-C7", "value_degrees": 118.9}
{"angle": "C6-C7-C8", "value_degrees": 120.4}
{"angle": "C7-C8-C9", "value_degrees": 121.2}
{"angle": "C8-C9-C10", "value_degrees": 117.1}
{"angle": "C9-C10-O11", "value_degrees": 124.2}
{"angle": "C9-C10-C5", "value_degrees": 122.7}